# Calculated conformers (gas phase, atoms numbered as in the SMILES, hydrogens last, machine-learned potential, ±0.1 kcal/mol)

## C[C@](N)(C#N)Oc1ccccc1

| conformer | shape | ΔE (kcal/mol) |
| --- | --- | --- |
| 1 | C1-C2-N3-H16 178°; C1-C2-O6-C7 -166°; C2-O6-C7-C8 -39° | 0.00 |
| 2 | C1-C2-N3-H16 178°; C1-C2-O6-C7 50°; C2-O6-C7-C8 -104° | 0.54 |
| 3 | C1-C2-N3-H16 -50°; C1-C2-O6-C7 -175°; C2-O6-C7-C8 -90° | 0.99 |
| 4 | C1-C2-N3-H16 178°; C1-C2-O6-C7 55°; C2-O6-C7-C8 25° | 1.06 |
| 5 | C1-C2-N3-H16 180°; C1-C2-O6-C7 -59°; C2-O6-C7-C8 98° | 1.91 |

## C[C@](N)(C#N)c1ccc(C#N)cc1

| conformer | shape | ΔE (kcal/mol) |
| --- | --- | --- |
| 1 | C1-C2-N3-H17 -177°; C1-C2-C6-C7 -82° | 0.00 |
| 2 | C1-C2-N3-H17 57°; C1-C2-C6-C7 -64° | 2.85 |
| 3 | C1-C2-N3-H17 -56°; C1-C2-C6-C7 -172° | 3.49 |

## C[C@](N)(C#N)c1ccc(C(F)(F)F)cc1

| conformer | shape | ΔE (kcal/mol) |
| --- | --- | --- |
| 1 | C1-C2-N3-H19 -177°; C1-C2-C6-C7 -77°; C8-C9-C10-F11 -59° | 0.00 |
| 2 | C1-C2-N3-H19 -177°; C1-C2-C6-C7 -82°; C8-C9-C10-F11 -30° | 0.03 |
| 3 | C1-C2-N3-H19 -177°; C1-C2-C6-C7 98°; C8-C9-C10-F11 73° | 0.04 |
| 4 | C1-C2-N3-H19 172°; C1-C2-C6-C7 -89°; C8-C9-C10-F11 -105° | 2.89 |
| 5 | C1-C2-N3-H19 -56°; C1-C2-C6-C7 9°; C8-C9-C10-F11 -87° | 3.48 |

## C[C@](N)(C#N)c1ccc(F)cc1

| conformer | shape | ΔE (kcal/mol) |
| --- | --- | --- |
| 1 | C1-C2-N3-H16 -178°; C1-C2-C6-C7 -81° | 0.00 |
| 2 | C1-C2-N3-H16 172°; C1-C2-C6-C7 -92° | 2.90 |
| 3 | C1-C2-N3-H16 64°; C1-C2-C6-C7 8° | 3.31 |